Vibrations of Br[C@@H]1CCN(C2CC2)C1, C7H12BrN, calculated (gas phase, harmonic)

Harmonic vibrations (cm^-1): 25, 83, 126, 173, 234, 290, 318, 407, 477, 514, 593, 665, 780, 832, 841, 886, 930, 937, 959, 990, 1022, 1049, 1068, 1073, 1076, 1095, 1136, 1185, 1190, 1202, 1216, 1239, 1251, 1254, 1283, 1316, 1328, 1363, 1390, 1416, 1460, 1488, 1508, 1512, 1524, 2946, 2967, 3061, 3074, 3101, 3107, 3137, 3149, 3150, 3155, 3240, 3252
Zero-point energy: 479 kJ/mol
Entropy at 298.15 K (vibrations below 60 cm^-1 counted as 60): 400.3 J/(mol K)
Rotational constants (GHz): 3.456, 0.477, 0.442